Enthalpies of isomers of C9H16O3S (calculated, gas phase, 298.15 K, machine-learned potential, ±1 kJ/mol)

isomer                              relative enthalpy (kJ/mol)
CC[C@@H]1C[C@H](S(C)(=O)=O)CCC1=O   0
CC[C@@H]1C[C@@H](S(C)(=O)=O)CCC1=O  2